## Bond dissociation enthalpy by substituent (calculated, isolated molecules, 298.15 K, ±2 kJ/mol)

substituent	molecule	product	bond dissociation enthalpy (kJ/mol)
bromo	BrCCC(Br)Cc1ccccc1	[CH2]CBr + Br[CH]Cc1ccccc1	369.4
methylthio	CSCCC(Br)Cc1ccccc1	[CH2]CSC + Br[CH]Cc1ccccc1	372.7
H	CCC(Br)Cc1ccccc1	[CH2]C + Br[CH]Cc1ccccc1	374.3
methyl	CCCC(Br)Cc1ccccc1	[CH2]CC + Br[CH]Cc1ccccc1	376.1
methoxy	COCCC(Br)Cc1ccccc1	[CH2]COC + Br[CH]Cc1ccccc1	381.7
carbamoyl	NC(=O)CCC(Br)Cc1ccccc1	[CH2]CC(N)=O + Br[CH]Cc1ccccc1	382.3
isopropenyl	C=C(C)CCC(Br)Cc1ccccc1	[CH2]CC(=C)C + Br[CH]Cc1ccccc1	382.5

substituent	molecule	product	bond dissociation enthalpy (kJ/mol)
ethyl	CCc1cccnc1C(=O)OC	CCc1cc[c]nc1C(=O)OC + [H]	449.3
H	COC(=O)c1ccccn1	COC(=O)c1ccc[c]n1 + [H]	449.6
cyclopropyl	COC(=O)c1ncccc1C1CC1	COC(=O)c1n[c]ccc1C1CC1 + [H]	450.6
formyl	COC(=O)c1ncccc1C=O	COC(=O)c1n[c]ccc1C=O + [H]	450.9
acetamido	COC(=O)c1ncccc1NC(C)=O	COC(=O)c1n[c]ccc1NC(C)=O + [H]	451.6
phenyl	COC(=O)c1ncccc1-c1ccccc1	COC(=O)c1n[c]ccc1-c1ccccc1 + [H]	451.9
acetoxy	COC(=O)c1ncccc1OC(C)=O	COC(=O)c1n[c]ccc1OC(C)=O + [H]	452.0
methoxycarbonyl	COC(=O)c1cccnc1C(=O)OC	COC(=O)c1cc[c]nc1C(=O)OC + [H]	452.0
methylthio	COC(=O)c1ncccc1SC	COC(=O)c1n[c]ccc1SC + [H]	452.2
cyano	COC(=O)c1ncccc1C#N	COC(=O)c1n[c]ccc1C#N + [H]	452.2
4-cyanophenyl	COC(=O)c1ncccc1-c1ccc(C#N)cc1	COC(=O)c1n[c]ccc1-c1ccc(C#N)cc1 + [H]	452.3
bromo	COC(=O)c1ncccc1Br	COC(=O)c1n[c]ccc1Br + [H]	453.2

substituent	molecule	product	bond dissociation enthalpy (kJ/mol)
mercapto	COP(=O)(OC)OCCCS	[CH2]COP(=O)(OC)OC + [CH2]S	360.2
acetyl	COP(=O)(OC)OCCCC(C)=O	[CH2]COP(=O)(OC)OC + [CH2]C(C)=O	366.0
methoxy	COCCCOP(=O)(OC)OC	[CH2]OC + [CH2]COP(=O)(OC)OC	369.1
carboxy	COP(=O)(OC)OCCCC(=O)O	[CH2]COP(=O)(OC)OC + [CH2]C(=O)O	370.0
H	CCCOP(=O)(OC)OC	[CH3] + [CH2]COP(=O)(OC)OC	382.2
hydroxy	COP(=O)(OC)OCCCO	[CH2]COP(=O)(OC)OC + [CH2]O	386.1
acetoxy	COP(=O)(OC)OCCCOC(C)=O	[CH2]COP(=O)(OC)OC + [CH2]OC(C)=O	391.5
hydroxymethyl	COP(=O)(OC)OCCCCO	[CH2]COP(=O)(OC)OC + [CH2]CO	392.2